Calculated heats of reaction (gas phase, 298.15 K, ±0.03 eV):

reaction: type; reaction enthalpy (eV)
- CCS(=O)(=O)NCC(C)C + C → CC + CC(C)CNS(C)(=O)=O: exchange of groups with methane; 0.162
- CCS(=O)(=O)NCC(C)C + ClCl → CCS(=O)(=O)NC(Cl)C(C)C + Cl: chlorination of a saturated carbon; -1.447